# Computed proton affinities of O=[N+]([O-])c1cncc(-c2ccccc2)c1 (isolated molecules, 298.15 K, from a machine-learned potential, ±0.03 eV)

ion formed: atom | proton affinity (eV)
- O=[N+]([O-])c1c[nH+]cc(-c2ccccc2)c1: N | 9.281